**Computed interaction energies (gas phase, molecules kept rigid in the shapes that they have in contact, zero with the same shapes far apart, from a machine-learned potential, ±0.1 kcal/mol)**

S=C=NCS and ethylene, C=C, S···C

distance (Å): energy (kcal/mol)
3.53: -2.0
3.73: -3.3
3.93: -3.6
4.13: -3.4
4.33: -3.1
4.63: -2.4
4.93: -1.8
5.43: -1.1
5.93: -0.7
6.93: -0.3
7.93: -0.1
9.93: 0.0

[O-][N+]#CCCO and trimethylamine, CN(C)C, C···N

2.80: -3.5
3.00: -5.6
3.20: -6.1
3.40: -5.8
3.60: -5.2
3.90: -4.2
4.20: -3.3
4.70: -2.2
5.20: -1.4
6.20: -0.7
7.20: -0.4
9.20: -0.1

CP(C)/C=C/S and phenol, Oc1ccccc1, S···H

2.11: -3.8
2.31: -6.4
2.51: -7.0
2.71: -6.7
2.91: -6.0
3.21: -4.7
3.51: -3.7
4.01: -2.3
4.51: -1.5
5.51: -0.6
6.51: -0.3
8.51: -0.1

OCCSCBr and pyridine, c1ccncc1, H···N

1.45: -5.1
1.65: -11.1
1.85: -12.4
2.05: -11.7
2.25: -10.3
2.55: -8.0
2.85: -6.0
3.35: -3.6
3.85: -2.2
4.85: -0.8
5.85: -0.3
7.85: -0.1

CC#C[C@@H]1CO1 and chloromethane, CCl, C···Cl

3.26: -1.8
3.46: -3.7
3.66: -4.2
3.86: -3.9
4.06: -3.4
4.36: -2.6
4.66: -2.0
5.16: -1.2
5.66: -0.8
6.66: -0.4
7.66: -0.2
9.66: -0.1

guanidinium, NC(N)=[NH2+] and methanol, CO, H···O

1.56: -14.7
1.76: -19.0
1.96: -20.1
2.16: -19.4
2.36: -18.1
2.66: -15.5
2.96: -13.1
3.46: -9.7
3.96: -7.2
4.96: -4.4
5.96: -2.9
7.96: -1.6